**Calculated tautomers (isolated molecules, 298.15 K, ±2 kJ/mol)**

tautomer A: tautomer B; ΔH (A to B) (kJ/mol); ΔG (A to B) (kJ/mol)
C=C(O)NCC=Cc1cccc(C(=O)OC)c1: COC(=O)c1cccc(C=CCNC(C)=O)c1; -104; -108
COC(=O)c1cccc(C=CCN=C(C)O)c1: COC(=O)c1cccc(C=CCNC(C)=O)c1; -54; -55
C=CC(O)=CC(=O)OC: C=CC(=O)CC(=O)OC; 18; 14
NCC=CC(O)=CC=O: NCC=CC(=O)CC=O; 22; 17
NCC=CC(=O)C=CO: NCC=CC(=O)CC=O; 18; 13
C=C(O)c1ncccc1C#N: CC(=O)c1ncccc1C#N; -29; -32
CC(C)(C)c1ncc[nH]c1=S: CC(C)(C)c1nccnc1S; -10; -12
C=C(O)Nc1ccc2cccc(F)c2c1: CC(=O)Nc1ccc2cccc(F)c2c1; -99; -102
CC(O)=Nc1ccc2cccc(F)c2c1: CC(=O)Nc1ccc2cccc(F)c2c1; -42; -45
CC1=CC(=Cc2cscc2S(N)(=O)=O)NC=C1: Cc1ccnc(Cc2cscc2S(N)(=O)=O)c1; -80; -80
C=C(O)C(C)CC(=N)O: CC(=O)C(C)CC(N)=O; -104; -107
CC(=O)C(C)C=C(N)O: CC(=O)C(C)CC(N)=O; -90; -94
C=C(O)C(C)C=C(N)O: CC(=O)C(C)CC(N)=O; -146; -151
C=C(O)C(C)CC(N)=O: CC(=O)C(C)CC(N)=O; -48; -52
O=Cc1cccc(C(O)=CCl)c1: O=Cc1cccc(C(=O)CCl)c1; -24; -25
C=Cc1ccc2[nH]c(=O)[nH]c2c1: C=Cc1ccc2nc(O)[nH]c2c1; 48; 49
C=Cc1ccc2[nH]c(O)nc2c1: C=Cc1ccc2nc(O)[nH]c2c1; 0; -1
CC=c1ccc2c(c1)NC(=O)N=2: C=Cc1ccc2nc(O)[nH]c2c1; -30; -28
CCc1ccc2c(c1)=NC(=O)N=2: C=Cc1ccc2nc(O)[nH]c2c1; -108; -107
O=C1NC(=CO)C1Oc1ccccc1: O=CC1NC(=O)C1Oc1ccccc1; -38; -36
OC=C1NC(O)=C1Oc1ccccc1: O=CC1NC(=O)C1Oc1ccccc1; -164; -165
OC=C1N=C(O)C1Oc1ccccc1: O=CC1NC(=O)C1Oc1ccccc1; -98; -99
O=CC1NC(O)=C1Oc1ccccc1: O=CC1NC(=O)C1Oc1ccccc1; -127; -128
C=C(O)c1cccc2ccc(F)cc12: CC(=O)c1cccc2ccc(F)cc12; -48; -48